Calculated geometry (isolated molecules, Å, at the energy minimum)

30
C12H6F3N5O4
O 2.9442 5.0646 2.0930
C 0.2512 -4.0355 -0.7190
N -1.0365 -2.2391 -0.8004
C 0.1892 2.2072 0.5357
N 1.1061 1.2326 0.7375
N -0.3077 5.7269 0.9101
C 3.0994 3.8801 1.9567
H 0.9693 0.2502 0.5174
H -3.0575 0.5165 -1.0109
O -2.0318 2.6237 -0.2678
C -2.0824 -4.3100 -1.7772
O 4.2204 3.2234 2.2826
H 1.8681 -2.8385 0.2665
N 0.1156 -1.8306 -0.2134
C 0.7733 3.3875 0.9609
N 2.2397 1.6787 1.2587
F -1.7392 -5.5812 -1.9505
F -2.3814 -3.7967 -2.9770
F -3.2102 -4.2835 -1.0553
C -2.1315 -1.3924 -1.0443
H 0.6230 -5.0376 -0.8216
C 2.0578 2.9926 1.4031
O -1.1070 0.5439 -0.2630
C -2.1866 -0.0838 -0.8018
C 0.1907 4.6829 0.9394
C -0.9745 -3.5664 -1.1127
H 4.8277 3.8909 2.6269
C -1.1240 1.8841 -0.0378
C 0.8851 -2.9101 -0.1657
H -2.9904 -1.8805 -1.4704

Structure: N#Cc1c(C(=O)O)n[nH]c1C(=O)O/C=C\n1nccc1C(F)(F)F